Bonds broken and formed, calculated (isolated molecules, 298.15 K, bond dissociation enthalpies in kJ/mol, ±2 kJ/mol)

C[Si](C)(C)CC=CCN + OO (hydrogen peroxide) -> O (water) + C[Si](C)(C)C(O)C=CCN
Broken: H-C in C[Si](C)(C)CC=CCN 362.0, O-O in OO (hydrogen peroxide) 209.5
Formed: H-O in O (water) 496.4, C-O in C[Si](C)(C)C(O)C=CCN 327.9
ΔH = 571.5 - 824.3 = -252.8 kJ/mol

Cc1ccc(C=CCC(=O)O)cc1 + CCl (chloromethane) -> CC=CCC(=O)O + Cc1ccc(Cl)cc1
Broken: C-C in Cc1ccc(C=CCC(=O)O)cc1 489.9, C-Cl in CCl (chloromethane) 349.7
Formed: C-C in CC=CCC(=O)O 426.6, C-Cl in Cc1ccc(Cl)cc1 406.8
ΔH = 839.6 - 833.4 = 6.2 kJ/mol

ClC=CCC1CC1 + Br (hydrogen bromide) -> BrC1CC1 (bromocyclopropane) + CC=CCl
Broken: C-C in ClC=CCC1CC1 346.0, Br-H in Br (hydrogen bromide) 364.7
Formed: C-Br in BrC1CC1 (bromocyclopropane) 324.3, C-H in CC=CCl 361.4
ΔH = 710.7 - 685.7 = 25.0 kJ/mol